Vibrations (calculated, isolated molecules, harmonic)

NC1COOC1, C3H7NO2:

Vibrational wavenumbers, cm⁻¹: 86, 299, 334, 410, 439, 659, 719, 822, 841, 880, 946, 981, 1018, 1040, 1083, 1157, 1226, 1238, 1275, 1298, 1348, 1370, 1433, 1491, 1506, 1659, 3039, 3047, 3092, 3125, 3138, 3496, 3590
Zero-point energy: 68.7 kcal/mol
Entropy at 298.15 K (vibrations below 60 cm^-1 counted as 60): 316.1 J/(mol K)
Rotational constants (GHz): 6.448, 3.426, 2.668

N#Cc1cccnc1F, C6H3FN2:

Vibrational wavenumbers, cm⁻¹: 124, 140, 232, 390, 395, 470, 504, 580, 583, 594, 736, 776, 818, 882, 977, 1004, 1083, 1122, 1201, 1277, 1296, 1329, 1485, 1492, 1618, 1649, 2289, 3196, 3213, 3228
Zero-point energy: 49.6 kcal/mol
Entropy at 298.15 K (vibrations below 60 cm^-1 counted as 60): 346.2 J/(mol K)
Rotational constants (GHz): 3.051, 1.550, 1.028

Clc1ccccc1Cl, C6H4Cl2:

Vibrational wavenumbers, cm⁻¹: 138, 201, 232, 338, 434, 444, 486, 521, 673, 712, 758, 764, 874, 964, 999, 1054, 1059, 1152, 1159, 1178, 1279, 1300, 1469, 1498, 1617, 1626, 3196, 3206, 3214, 3220
Zero-point energy: 51.1 kcal/mol
Entropy at 298.15 K (vibrations below 60 cm^-1 counted as 60): 341.7 J/(mol K)
Rotational constants (GHz): 1.941, 1.439, 0.826

N#CC(=C=O)CCl, C4H2ClNO:

Vibrational wavenumbers, cm⁻¹: 54, 109, 144, 215, 334, 488, 504, 562, 657, 717, 761, 910, 1178, 1242, 1299, 1394, 1485, 2208, 2279, 3105, 3171
Zero-point energy: 32.6 kcal/mol
Entropy at 298.15 K (vibrations below 60 cm^-1 counted as 60): 358.1 J/(mol K)
Rotational constants (GHz): 2.578, 1.615, 1.079

2-bromothiophene, Brc1cccs1, C4H3BrS:

Vibrational wavenumbers, cm⁻¹: 187, 212, 337, 464, 561, 644, 700, 755, 835, 861, 914, 1000, 1068, 1103, 1252, 1377, 1448, 1555, 3222, 3239, 3256
Zero-point energy: 35.7 kcal/mol
Entropy at 298.15 K (vibrations below 60 cm^-1 counted as 60): 326.7 J/(mol K)
Rotational constants (GHz): 5.436, 1.143, 0.945

C[C@@H]1S[C@@H](Cl)C[C@@H]1[C@@H](O)c1cccs1, C10H13ClOS2:

Vibrational wavenumbers, cm⁻¹: 34, 44, 61, 82, 102, 169, 197, 230, 258, 277, 282, 295, 318, 356, 385, 411, 476, 543, 577, 606, 610, 650, 680, 698, 706, 718, 747, 771, 843, 852, 875, 918, 972, 982, 1025, 1036, 1057, 1062, 1095, 1100, 1106, 1156, 1173, 1196, 1214, 1231, 1259, 1264, 1270, 1314, 1341, 1346, 1359, 1378, 1401, 1414, 1437, 1480, 1484, 1496, 1509, 1577, 3009, 3037, 3040, 3051, 3082, 3118, 3123, 3141, 3142, 3202, 3225, 3255, 3830
Zero-point energy: 134.0 kcal/mol
Entropy at 298.15 K (vibrations below 60 cm^-1 counted as 60): 500.0 J/(mol K)
Rotational constants (GHz): 0.882, 0.292, 0.272